Bond lengths and angles, calculated (gas phase, atoms numbered as in the SMILES, hydrogens last)

**FC(F)(F)Oc1ccc(C(F)(F)F)o1**

bond	length (Å)
F1-C2	1.328
C2-F3	1.328
C2-F4	1.313
C2-O5	1.359
O5-C6	1.355
C6:C7	1.354
C7:C8	1.435
C8:C9	1.350
C9-C10	1.484
C10-F11	1.335
C10-F12	1.333
C10-F13	1.335
C9:O14	1.366
O14:C6	1.339

angle	value (degrees)
F1-C2-F3	107.7
F1-C2-F4	109.1
F1-C2-O5	111.9
F3-C2-F4	109.1
F3-C2-O5	112.0
F4-C2-O5	107.0
C2-O5-C6	117.2
O5-C6-C7	135.7
O5-C6-O14	111.4
C7-C6-O14	112.9
C6-C7-C8	104.5
C7-C8-C9	106.3
C8-C9-C10	132.5
C8-C9-O14	111.0

**FC(F)(F)c1ccc(-c2ccc(Br)o2)cc1**

bond	length (Å)
F1-C2	1.338
C2-F3	1.337
C2-F4	1.342
C2-C5	1.498
C5:C6	1.392
C6:C7	1.384
C7:C8	1.399
C8-C9	1.454
C9:C10	1.362
C10:C11	1.429
C11:C12	1.355
C12-Br13	1.849
C12:O14	1.351
C8:C15	1.397
C15:C16	1.388
C16:C5	1.389
O14:C9	1.370

angle	value (degrees)
F1-C2-F3	107.4
F1-C2-F4	106.7
F1-C2-C5	111.9
F3-C2-F4	106.8
F3-C2-C5	112.1
F4-C2-C5	111.7
C2-C5-C6	119.6
C2-C5-C16	120.2
C6-C5-C16	120.2
C5-C6-C7	119.8
C6-C7-C8	120.5
C7-C8-C9	119.9
C7-C8-C15	119.2
C9-C8-C15	120.9

**FC(F)(F)c1ccc(-c2ccc(C3CC3)o2)cc1**

bond	length (Å)
F1-C2	1.338
C2-F3	1.338
C2-F4	1.343
C2-C5	1.497
C5:C6	1.392
C6:C7	1.384
C7:C8	1.399
C8-C9	1.452
C9:C10	1.362
C10:C11	1.428
C11:C12	1.359
C12-C13	1.463
C13-C14	1.509
C14-C15	1.498
C12:O16	1.361
C8:C17	1.398
C17:C18	1.387
C18:C5	1.390
O16:C9	1.369
C15-C13	1.509

angle	value (degrees)
F1-C2-F3	107.4
F1-C2-F4	106.7
F1-C2-C5	112.1
F3-C2-F4	106.6
F3-C2-C5	112.0
F4-C2-C5	111.7
C2-C5-C6	120.0
C2-C5-C18	119.9
C6-C5-C18	120.1
C5-C6-C7	119.9
C6-C7-C8	120.7
C7-C8-C9	120.2
C7-C8-C17	118.9
C9-C8-C17	120.9